Geometry and vibrations of C#C[C@H]1CCCS[C@@H]1C(=O)c1ccc(NO)c(C)c1, C15H17NO2S, calculated (gas phase, Å, at the energy minimum)

36
C15H17NO2S
O -0.6940 -1.6584 -0.8441
H 3.0662 -3.2076 -2.5352
C -1.6719 1.5895 2.7979
C 0.8216 -0.5634 -2.9425
C -0.2357 -0.5529 -0.6143
H 3.4764 -1.5480 -2.9675
C 2.1739 1.0325 -4.6030
O -1.8794 3.5967 4.0028
N -2.1306 2.2014 3.9783
H 2.7141 1.6641 -5.2632
C -0.1945 1.4865 0.9029
C -2.1976 0.3252 2.4761
C 0.8160 0.0526 -1.5298
C -0.6780 2.1648 2.0133
C -1.6949 -0.3293 1.3657
H -0.2202 -0.5915 -3.2726
H 0.5877 1.9493 0.3191
H 0.6670 -2.6527 -2.4983
C 2.7808 -1.7932 -0.9544
H -0.2948 3.1386 2.2719
C 1.3647 -2.0019 -3.0212
H 1.3753 -2.2936 -4.0715
H -3.1308 2.0952 4.0867
C 1.5587 0.3172 -3.8523
H -2.9480 -0.3751 4.3668
H -1.3321 3.7041 4.7844
H 2.0647 -2.3901 -0.3867
C -3.2696 -0.2898 3.3280
S 2.4337 -0.0374 -0.7043
H -4.1845 0.3086 3.3165
C 2.7566 -2.1658 -2.4273
H -3.5233 -1.2818 2.9631
H -2.0792 -1.3038 1.0951
H 0.6278 1.1217 -1.6271
H 3.7679 -1.9418 -0.5184
C -0.6937 0.2304 0.5652

Vibrational wavenumbers, cm⁻¹: 23, 33, 69, 77, 90, 103, 128, 132, 175, 188, 196, 205, 238, 251, 278, 299, 324, 332, 352, 360, 377, 439, 448, 470, 524, 538, 552, 565, 626, 640, 650, 653, 673, 702, 715, 741, 760, 799, 822, 842, 862, 873, 915, 931, 939, 964, 970, 986, 1009, 1042, 1049, 1064, 1074, 1083, 1126, 1151, 1161, 1181, 1186, 1229, 1256, 1280, 1286, 1306, 1318, 1319, 1346, 1350, 1369, 1386, 1396, 1402, 1417, 1453, 1468, 1478, 1485, 1495, 1498, 1514, 1539, 1633, 1657, 1718, 2170, 3020, 3034, 3039, 3044, 3062, 3082, 3083, 3083, 3108, 3124, 3134, 3191, 3201, 3232, 3463, 3527, 3822
Zero-point energy: 765.5 kJ/mol
Entropy at 298.15 K (vibrations below 60 cm^-1 counted as 60): 578.9 J/(mol K)
Rotational constants (GHz): 0.776, 0.166, 0.155